Bond strengths, calculated (gas phase, 298.15 K, machine-learned potential, ±0.5 kcal/mol)

**CC(C)(C)c1cc(O)n[nH]1**

| bond | radicals formed | bond dissociation enthalpy (kcal/mol) |
| --- | --- | --- |
| C-C | methyl radical, [CH3] + C[C](C)c1cc(O)n[nH]1 | 75.8 |
| O-H | CC(C)(C)c1cc([O])n[nH]1 + hydrogen atom, [H] | 86.8 |
| N-H | CC(C)(C)C1=CC(O)=N[N]1 + hydrogen atom, [H] | 95.9 |
| C-H | [CH2]C(C)(C)c1cc(O)n[nH]1 + hydrogen atom, [H] | 102.0 |
| C-C | tert-butyl radical, C[C](C)C + Oc1c[c][nH]n1 | 107.4 |
| C-O | CC(C)(C)c1c[c]n[nH]1 + hydroxyl radical, [OH] | 117.2 |
| C-H | CC(C)(C)c1[c]c(O)n[nH]1 + hydrogen atom, [H] | 121.3 |

**O=C(C=CCCO)CC(F)(F)F**

| bond | radicals formed | bond dissociation enthalpy (kcal/mol) |
| --- | --- | --- |
| C-C | [CH2]C=CC(=O)CC(F)(F)F + [CH2]O | 69.3 |
| C-C | O=[C]C=CCCO + [CH2]C(F)(F)F | 82.9 |
| C-H | O=C(C=C[CH]CO)CC(F)(F)F + hydrogen atom, [H] | 83.8 |
| C-C | [CH2]C(=O)C=CCCO + F[C](F)F | 91.3 |
| C-H | O=C(C=CC[CH]O)CC(F)(F)F + hydrogen atom, [H] | 92.7 |
| C-O | [CH2]CC=CC(=O)CC(F)(F)F + hydroxyl radical, [OH] | 95.0 |
| C-C | O=[C]CC(F)(F)F + [CH]=CCCO | 97.0 |
| C-H | O=C([CH]C(F)(F)F)C=CCCO + hydrogen atom, [H] | 98.8 |
| C-C | [CH]=CC(=O)CC(F)(F)F + [CH2]CO | 102.4 |
| O-H | [O]CCC=CC(=O)CC(F)(F)F + hydrogen atom, [H] | 106.1 |
| C-H | O=C(C=[C]CCO)CC(F)(F)F + hydrogen atom, [H] | 107.0 |
| C-H | O=C([C]=CCCO)CC(F)(F)F + hydrogen atom, [H] | 109.3 |
| C-F | O=C(C=CCCO)C[C](F)F + fluorine atom, [F] | 126.4 |

**CC(=O)C1CC(=O)N(F)C1**

| bond | radicals formed | bond dissociation enthalpy (kcal/mol) |
| --- | --- | --- |
| F-N | CC(=O)C1C[N]C(=O)C1 + fluorine atom, [F] | 69.6 |
| C-C | acetyl radical, C[C]=O + O=C1C[CH]CN1F | 81.3 |
| C-C | methyl radical, [CH3] + O=[C]C1CC(=O)N(F)C1 | 85.9 |
| C-H | CC(=O)[C]1CC(=O)N(F)C1 + hydrogen atom, [H] | 89.8 |
| C-H | CC(=O)C1[CH]N(F)C(=O)C1 + hydrogen atom, [H] | 95.1 |
| C-H | CC(=O)C1[CH]C(=O)N(F)C1 + hydrogen atom, [H] | 95.2 |
| C-H | [CH2]C(=O)C1CC(=O)N(F)C1 + hydrogen atom, [H] | 96.2 |